A distorted molecule, calculated positions (Å), displacements from the relaxed shape (Å), forces (eV/Å, ±0.009) and work on the way back, half of force times distance (eV). Atoms in the order of the SMILES, hydrogens last

# CNC(=O)[C@H](N)CO

{"atoms": ["C", "N", "C", "O", "C", "N", "C", "O", "H", "H", "H", "H", "H", "H", "H", "H", "H", "H"],
 "positions": [[0.453, 0.752, 2.628], [-0.279, 0.517, 1.443], [0.456, 0.452, 0.31], [1.668, 0.554, 0.147], [-0.523, 0.252, -0.989], [-1.71, -0.527, -0.554], [0.364, -0.437, -2.031], [0.779, -1.684, -1.592], [1.507, 0.551, 2.476], [0.097, 0.056, 3.427], [0.446, 1.761, 3.024], [-1.223, 0.315, 1.393], [-0.696, 1.272, -1.316], [-1.491, -1.436, -0.46], [-2.392, -0.398, -1.285], [-0.375, -0.689, -2.902], [1.094, 0.19, -2.441], [1.533, -1.508, -1.011]],
 "displacements": [[-0.036, 0.025, -0.033], [-0.074, -0.004, 0.032], [0.018, -0.003, 0.075], [0.015, -0.009, 0.041], [-0.055, 0.014, -0.01], [-0.022, -0.064, 0.03], [0.027, 0.021, 0.038], [-0.059, 0.016, 0.016], [-0.035, 0.036, -0.026], [0.004, -0.003, 0.005], [0.055, 0.005, 0.017], [-0.028, -0.029, 0.016], [0.055, 0.039, 0.018], [-0.012, 0.017, 0.048], [-0.003, -0.031, 0.021], [-0.059, -0.012, 0.011], [-0.052, 0.0, -0.035], [-0.03, -0.023, 0.002]],
 "forces": [[0.124, -0.87, 2.457], [3.627, 0.793, -0.786], [-2.054, -0.234, -2.394], [-0.722, 0.005, 0.757], [2.405, -0.844, 2.104], [-0.359, 5.31, -1.102], [-4.423, -1.056, -1.625], [1.133, -0.366, 0.603], [0.024, -0.282, -0.306], [0.289, 0.636, -0.449], [-0.533, 0.299, -0.151], [-1.938, -0.38, -0.18], [-0.802, 0.014, -0.028], [1.038, -3.819, 0.15], [-0.332, -0.383, 0.106], [1.283, 0.531, 1.156], [1.426, 0.874, -0.236], [-0.184, -0.226, -0.076]],
 "work": [[0.054], [0.148], [0.108], [-0.01], [0.083], [0.183], [0.102], [0.032], [0.002], [0.001], [0.015], [-0.031], [0.022], [0.035], [-0.008], [0.035], [0.033], [-0.005]]}

Sum of the work: 0.797 eV. Energy above the relaxed shape: 0.806 eV